**Proton affinities (calculated, isolated molecules, 298.15 K, machine-learned potential, ±2 kJ/mol)**

**C#CCC(=O)C(C=O)=CC=C**

ion formed: atom; proton affinity (kJ/mol)
C#CCC(=[OH+])C(C=O)=CC=C: O; 874.9
C#CCC(=O)C(C=[OH+])=CC=C: O; 827.7

**C#CCC(C=O)=CC=C**

C#CCC(C=[OH+])=CC=C: O; 848.0

**C=CC=C(B(O)O)C(=O)c1cccs1**

C=CC=C(B(O)O)C(=[OH+])c1cccs1: O; 907.9

**C=CC=C(C#N)C(=O)Cc1ccccc1**

C=CC=C(C#N)C(=[OH+])Cc1ccccc1: O; 837.8
C=CC=C(C#[NH+])C(=O)Cc1ccccc1: N; 823.5

**C=CC=C(C#N)C(=O)F**

C=CC=C(C#[NH+])C(=O)F: N; 777.7
C=CC=C(C#N)C(=[OH+])F: O; 746.6

**C=CC=C(C#N)C(=O)Oc1ccccc1**

C=CC=C(C#N)C(=[OH+])Oc1ccccc1: O; 829.2
C=CC=C(C#[NH+])C(=O)Oc1ccccc1: N; 812.0
C=CC=C(C#N)C(=O)[OH+]c1ccccc1: O; 751.7

**C=CC=C(C(=C)C)C(=O)c1ccc(C#N)cc1**

C=CC=C(C(=C)C)C(=[OH+])c1ccc(C#N)cc1: O; 862.2
C=CC=C(C(=C)C)C(=O)c1ccc(C#[NH+])cc1: N; 809.3

**C=CC=C(C(=C)C)C(=O)c1ccncc1**

C=CC=C(C(=C)C)C(=O)c1cc[nH+]cc1: N; 933.7
C=CC=C(C(=C)C)C(=[OH+])c1ccncc1: O; 878.4

**C=CC=C(C(=O)Br)c1ccncc1**

C=CC=C(C(=O)Br)c1cc[nH+]cc1: N; 936.1
C=CC=C(C(=[OH+])Br)c1ccncc1: O; 809.9

**C=CC=C(C(=O)C#CC)S(C)=O**

C=CC=C(C(=O)C#CC)S(C)=[OH+]: O; 933.2

**C=CC=C(C(=O)C#CC)c1ccc(C#N)cc1**

C=CC=C(C(=[OH+])C#CC)c1ccc(C#N)cc1: O; 879.4
C=CC=C(C(=O)C#CC)c1ccc(C#[NH+])cc1: N; 832.0

**C=CC=C(C(=O)C(C)(C)C)C(F)F**

C=CC=C(C(=[OH+])C(C)(C)C)C(F)F: O; 860.1